Isomers (calculated, gas phase, 298.15 K)

C12H18NO2P (±1.1 kJ/mol):

{"isomer": "C=C[C@H](OC)[P@](C)N1CCc2occc2C1", "enthalpy_above_the_lowest_of_these_kj_per_mol": 0}
{"isomer": "C=C[C@H](OC)[P@@](C)N1CCc2occc2C1", "enthalpy_above_the_lowest_of_these_kj_per_mol": 1}

C6H7F3O2S (±2 kJ/mol):

{"isomer": "C=C[C@H](S)OC(=O)CC(F)(F)F", "enthalpy_above_the_lowest_of_these_kj_per_mol": 0}
{"isomer": "C=C(/C=C/C(F)(F)F)S(C)(=O)=O", "enthalpy_above_the_lowest_of_these_kj_per_mol": 98}

C5H8F3NO2 (±0.9 kJ/mol):

{"isomer": "C/N=C(/CCO)OC(F)(F)F", "enthalpy_above_the_lowest_of_these_kj_per_mol": 0}
{"isomer": "C/N=C(\\CCO)OC(F)(F)F", "enthalpy_above_the_lowest_of_these_kj_per_mol": 10}

C14H15NO (±1.1 kJ/mol):

{"isomer": "C#CC[C@H](C=C)N/C=C\\Oc1ccccc1", "enthalpy_above_the_lowest_of_these_kj_per_mol": 0}
{"isomer": "C#CC[C@H](C=C)N/C=C/Oc1ccccc1", "enthalpy_above_the_lowest_of_these_kj_per_mol": 11}

C4H4ClF2N (±1.5 kJ/mol):

{"isomer": "N#C[C@H](Cl)CC(F)F", "enthalpy_above_the_lowest_of_these_kj_per_mol": 0}
{"isomer": "FC(F)/C=C/C=N/Cl", "enthalpy_above_the_lowest_of_these_kj_per_mol": 139}

C8H11F3O (±0.9 kJ/mol):

{"isomer": "FC(F)(F)O[C@H]1CC[C@@H]1C1CC1", "enthalpy_above_the_lowest_of_these_kj_per_mol": 0}
{"isomer": "FC(F)(F)O[C@H]1CC[C@H]1C1CC1", "enthalpy_above_the_lowest_of_these_kj_per_mol": 5}

C6H11NO2 (±0.8 kJ/mol):

{"isomer": "CC(=O)C[C@H]1N[C@@H]1CO", "enthalpy_above_the_lowest_of_these_kj_per_mol": 0}
{"isomer": "CC(=O)C[C@H]1N[C@H]1CO", "enthalpy_above_the_lowest_of_these_kj_per_mol": 1}

C8H9F3O3 (±1 kJ/mol):

{"isomer": "COC(=O)C/C=C/C(=O)CC(F)(F)F", "enthalpy_above_the_lowest_of_these_kj_per_mol": 0}
{"isomer": "COC(=O)C/C=C\\C(=O)CC(F)(F)F", "enthalpy_above_the_lowest_of_these_kj_per_mol": 2}